# Bond lengths and angles, calculated (isolated molecules, atoms numbered as in the SMILES, hydrogens last)

## O=C(O)CC(=O)O/N=C/[N+](=O)[O-]

{"bond": "O1=C2", "length_angstrom": 1.201}
{"bond": "C2-O3", "length_angstrom": 1.340}
{"bond": "C2-C4", "length_angstrom": 1.508}
{"bond": "C4-C5", "length_angstrom": 1.504}
{"bond": "C5=O6", "length_angstrom": 1.188}
{"bond": "C5-O7", "length_angstrom": 1.389}
{"bond": "O7-N8", "length_angstrom": 1.383}
{"bond": "N8=C9", "length_angstrom": 1.264}
{"bond": "C9-N10", "length_angstrom": 1.462}
{"bond": "N10=O11", "length_angstrom": 1.215}
{"bond": "N10-O12", "length_angstrom": 1.224}

{"angle": "O1-C2-O3", "value_degrees": 124.0}
{"angle": "O1-C2-C4", "value_degrees": 125.2}
{"angle": "O3-C2-C4", "value_degrees": 110.8}
{"angle": "C2-C4-C5", "value_degrees": 111.7}
{"angle": "C4-C5-O6", "value_degrees": 125.8}
{"angle": "C4-C5-O7", "value_degrees": 117.3}
{"angle": "O6-C5-O7", "value_degrees": 116.8}
{"angle": "C5-O7-N8", "value_degrees": 112.7}
{"angle": "O7-N8-C9", "value_degrees": 109.9}
{"angle": "N8-C9-N10", "value_degrees": 116.6}
{"angle": "C9-N10-O11", "value_degrees": 119.2}
{"angle": "C9-N10-O12", "value_degrees": 114.1}
{"angle": "O11-N10-O12", "value_degrees": 126.7}

## O=C(O)CC(=O)O/N=C/[SiH3]

{"bond": "O1=C2", "length_angstrom": 1.200}
{"bond": "C2-O3", "length_angstrom": 1.345}
{"bond": "C2-C4", "length_angstrom": 1.505}
{"bond": "C4-C5", "length_angstrom": 1.508}
{"bond": "C5=O6", "length_angstrom": 1.194}
{"bond": "C5-O7", "length_angstrom": 1.367}
{"bond": "O7-N8", "length_angstrom": 1.418}
{"bond": "N8=C9", "length_angstrom": 1.277}
{"bond": "C9-Si10", "length_angstrom": 1.873}

{"angle": "O1-C2-O3", "value_degrees": 123.4}
{"angle": "O1-C2-C4", "value_degrees": 125.5}
{"angle": "O3-C2-C4", "value_degrees": 111.1}
{"angle": "C2-C4-C5", "value_degrees": 112.2}
{"angle": "C4-C5-O6", "value_degrees": 124.5}
{"angle": "C4-C5-O7", "value_degrees": 117.5}
{"angle": "O6-C5-O7", "value_degrees": 118.0}
{"angle": "C5-O7-N8", "value_degrees": 113.4}
{"angle": "O7-N8-C9", "value_degrees": 110.0}
{"angle": "N8-C9-Si10", "value_degrees": 117.1}

## O=C(O)CC(=O)O/N=C\[SiH3]

{"bond": "O1=C2", "length_angstrom": 1.200}
{"bond": "C2-O3", "length_angstrom": 1.345}
{"bond": "C2-C4", "length_angstrom": 1.505}
{"bond": "C4-C5", "length_angstrom": 1.506}
{"bond": "C5=O6", "length_angstrom": 1.194}
{"bond": "C5-O7", "length_angstrom": 1.368}
{"bond": "O7-N8", "length_angstrom": 1.421}
{"bond": "N8=C9", "length_angstrom": 1.277}
{"bond": "C9-Si10", "length_angstrom": 1.888}

{"angle": "O1-C2-O3", "value_degrees": 123.5}
{"angle": "O1-C2-C4", "value_degrees": 125.5}
{"angle": "O3-C2-C4", "value_degrees": 111.0}
{"angle": "C2-C4-C5", "value_degrees": 111.9}
{"angle": "C4-C5-O6", "value_degrees": 124.6}
{"angle": "C4-C5-O7", "value_degrees": 117.3}
{"angle": "O6-C5-O7", "value_degrees": 118.0}
{"angle": "C5-O7-N8", "value_degrees": 114.0}
{"angle": "O7-N8-C9", "value_degrees": 108.7}
{"angle": "N8-C9-Si10", "value_degrees": 124.7}

## O=C(O)CC(=O)O/N=C\c1ccco1

{"bond": "O1=C2", "length_angstrom": 1.200}
{"bond": "C2-O3", "length_angstrom": 1.345}
{"bond": "C2-C4", "length_angstrom": 1.506}
{"bond": "C4-C5", "length_angstrom": 1.506}
{"bond": "C5=O6", "length_angstrom": 1.194}
{"bond": "C5-O7", "length_angstrom": 1.367}
{"bond": "O7-N8", "length_angstrom": 1.410}
{"bond": "N8=C9", "length_angstrom": 1.282}
{"bond": "C9-C10", "length_angstrom": 1.439}
{"bond": "C10:C11", "length_angstrom": 1.368}
{"bond": "C11:C12", "length_angstrom": 1.424}
{"bond": "C12:C13", "length_angstrom": 1.358}
{"bond": "C13:O14", "length_angstrom": 1.351}
{"bond": "O14:C10", "length_angstrom": 1.370}

{"angle": "O1-C2-O3", "value_degrees": 123.5}
{"angle": "O1-C2-C4", "value_degrees": 125.4}
{"angle": "O3-C2-C4", "value_degrees": 111.0}
{"angle": "C2-C4-C5", "value_degrees": 111.8}
{"angle": "C4-C5-O6", "value_degrees": 124.7}
{"angle": "C4-C5-O7", "value_degrees": 117.5}
{"angle": "O6-C5-O7", "value_degrees": 117.8}
{"angle": "C5-O7-N8", "value_degrees": 113.3}
{"angle": "O7-N8-C9", "value_degrees": 110.0}
{"angle": "N8-C9-C10", "value_degrees": 129.4}
{"angle": "C9-C10-C11", "value_degrees": 136.5}
{"angle": "C9-C10-O14", "value_degrees": 113.6}
{"angle": "C11-C10-O14", "value_degrees": 109.9}
{"angle": "C10-C11-C12", "value_degrees": 106.2}

## O=C(O)C/C=N/OC(=O)CC(=O)O

{"bond": "O1=C2", "length_angstrom": 1.202}
{"bond": "C2-O3", "length_angstrom": 1.343}
{"bond": "C2-C4", "length_angstrom": 1.507}
{"bond": "C4-C5", "length_angstrom": 1.490}
{"bond": "C5=N6", "length_angstrom": 1.272}
{"bond": "N6-O7", "length_angstrom": 1.426}
{"bond": "O7-C8", "length_angstrom": 1.349}
{"bond": "C8=O9", "length_angstrom": 1.203}
{"bond": "C8-C10", "length_angstrom": 1.505}
{"bond": "C10-C11", "length_angstrom": 1.526}
{"bond": "C11=O12", "length_angstrom": 1.198}
{"bond": "C11-O13", "length_angstrom": 1.332}

{"angle": "O1-C2-O3", "value_degrees": 123.6}
{"angle": "O1-C2-C4", "value_degrees": 125.2}
{"angle": "O3-C2-C4", "value_degrees": 111.1}
{"angle": "C2-C4-C5", "value_degrees": 111.3}
{"angle": "C4-C5-N6", "value_degrees": 117.6}
{"angle": "C5-N6-O7", "value_degrees": 108.2}
{"angle": "N6-O7-C8", "value_degrees": 112.5}
{"angle": "O7-C8-O9", "value_degrees": 125.1}
{"angle": "O7-C8-C10", "value_degrees": 109.5}
{"angle": "O9-C8-C10", "value_degrees": 125.4}
{"angle": "C8-C10-C11", "value_degrees": 116.3}
{"angle": "C10-C11-O12", "value_degrees": 120.4}
{"angle": "C10-C11-O13", "value_degrees": 117.2}
{"angle": "O12-C11-O13", "value_degrees": 122.4}